Calculated dissociation curves (isolated molecules, molecules kept rigid in the shapes that they have in contact, zero with the same shapes far apart, ±0.4 kJ/mol)

N#CCCl and COC, C···O:

distance (Å): interaction energy (kJ/mol)
- 2.51: -9
- 2.71: -20
- 2.91: -23
- 3.11: -21
- 3.31: -19
- 3.61: -14
- 3.91: -11
- 4.41: -7
- 4.91: -4
- 5.91: -2
- 6.91: -1
- 8.91: 0

COC(=O)CCl and c1ccccc1, Cl···C:

- 3.29: -12
- 3.49: -20
- 3.69: -22
- 3.89: -21
- 4.09: -19
- 4.39: -15
- 4.69: -11
- 5.19: -7
- 5.69: -5
- 6.69: -2
- 7.69: -1
- 9.69: 0

O=CCS and S, O···S:

- 3.14: -6
- 3.34: -13
- 3.54: -14
- 3.74: -13
- 3.94: -12
- 4.24: -9
- 4.54: -7
- 5.04: -4
- 5.54: -2
- 6.54: -1
- 7.54: 0
- 9.54: 0

COC1=CCC1 and COC=O, C···C:

- 2.84: -8
- 3.04: -18
- 3.24: -20
- 3.44: -19
- 3.64: -17
- 3.94: -12
- 4.24: -9
- 4.74: -5
- 5.24: -3
- 6.24: -1
- 7.24: -1
- 9.24: 0

C=C(C)CS and CC(N)=O, S···O:

- 3.04: -15
- 3.24: -25
- 3.44: -27
- 3.64: -26
- 3.84: -23
- 4.14: -18
- 4.44: -14
- 4.94: -8
- 5.44: -5
- 6.44: -2
- 7.44: -1
- 9.44: 0

O=C=C[N+](=O)[O-] and COC=O, C···O:

- 2.54: -12
- 2.74: -22
- 2.94: -25
- 3.14: -23
- 3.34: -21
- 3.64: -16
- 3.94: -12
- 4.44: -8
- 4.94: -5
- 5.94: -2
- 6.94: -1
- 8.94: 0